Computed positions (Å) and forces (kJ/mol/Å, ±0.9), one bond to hydrogen stretched or pressed. Atoms in the order of the SMILES, hydrogens last

molecule	bond	relaxed length (Å)	length (Å)	force on H, away from its neighbour (kJ/mol/Å)	energy above the relaxed shape (kJ/mol)
COC[C@H]1COC(=O)[C@@H]1N(C)C	C11–H22	1.095	1.205	-244.0	14.9
C=Cc1cccc(/C=C\CC#N)c1	C10–H22	1.090	1.416	-427.2	94.8

COC[C@H]1COC(=O)[C@@H]1N(C)C

{"atoms": ["C", "O", "C", "C", "C", "O", "C", "O", "C", "N", "C", "C", "H", "H", "H", "H", "H", "H", "H", "H", "H", "H", "H", "H", "H", "H", "H"],
 "positions": [[-2.648, 0.967, 2.178], [-1.451, 1.106, 1.447], [-1.637, 0.799, 0.083], [-0.303, 0.866, -0.624], [0.408, 2.209, -0.518], [1.809, 1.919, -0.705], [2.055, 0.618, -0.424], [3.151, 0.142, -0.493], [0.745, -0.078, -0.047], [0.606, -1.464, -0.43], [1.322, -2.36, 0.47], [0.971, -1.735, -1.814], [-2.427, 1.216, 3.212], [-3.421, 1.644, 1.802], [-3.024, -0.058, 2.124], [-2.348, 1.504, -0.367], [-2.047, -0.212, -0.026], [-0.464, 0.626, -1.676], [0.271, 2.649, 0.468], [0.12, 2.922, -1.285], [0.675, -0.021, 1.043], [2.518, -2.233, 0.402], [1.063, -3.388, 0.219], [1.006, -2.17, 1.495], [0.404, -1.096, -2.488], [2.04, -1.589, -2.007], [0.714, -2.767, -2.044]],
 "forces": [[0.5, 3.6, -0.3], [-0.6, -0.3, -0.5], [-0.2, -1.2, 1.1], [-1.1, -0.7, 0.1], [2.1, 0.7, 2.9], [-2.5, 1.4, 0.3], [-3.6, -1.4, -1.5], [4.2, 0.8, -0.8], [1.9, 3.2, 0.6], [17.6, -10.2, 6.4], [206.9, 29.8, -19.1], [-2.3, -1.2, -2.7], [-0.3, -0.4, -0.6], [0.9, -1.0, 0.3], [-0.7, -1.6, 0.0], [-0.6, 0.7, -0.4], [0.4, 0.6, 0.6], [-0.2, 0.4, -0.8], [0.1, -0.1, -1.7], [0.0, -0.1, -0.4], [-0.5, -0.4, 1.5], [-241.9, -27.8, 15.4], [10.4, 2.6, -1.8], [9.2, 2.0, -1.6], [0.3, -0.1, 0.3], [0.2, 0.2, 2.0], [-0.2, 0.8, 0.6]]}

C=Cc1cccc(/C=C\CC#N)c1

{"atoms": ["C", "C", "C", "C", "C", "C", "C", "C", "C", "C", "C", "N", "C", "H", "H", "H", "H", "H", "H", "H", "H", "H", "H", "H"],
 "positions": [[-1.91, 2.493, 0.613], [-2.42, 1.35, 0.141], [-1.657, 0.175, -0.302], [-2.34, -0.978, -0.689], [-1.648, -2.104, -1.124], [-0.263, -2.094, -1.173], [0.447, -0.957, -0.769], [1.919, -0.966, -0.817], [2.747, -0.473, 0.112], [2.318, 0.114, 1.432], [2.289, 1.58, 1.41], [2.237, 2.734, 1.364], [-0.259, 0.171, -0.359], [-0.847, 2.662, 0.716], [-2.564, 3.298, 0.914], [-3.497, 1.25, 0.074], [-3.422, -0.988, -0.654], [-2.194, -2.985, -1.431], [0.277, -2.968, -1.512], [2.365, -1.436, -1.685], [3.813, -0.523, -0.063], [3.211, -0.291, 2.453], [1.321, -0.232, 1.7], [0.284, 1.073, -0.115]],
 "forces": [[-4.3, 0.2, 0.5], [4.1, 0.0, -0.1], [-2.3, 2.7, 0.2], [0.2, -1.6, 1.1], [-0.5, 0.6, -1.5], [-2.0, -2.7, -0.1], [3.0, -1.2, -0.6], [-7.7, 0.4, 5.0], [20.9, -2.8, 24.2], [224.6, -90.6, 235.3], [22.1, -36.7, 21.0], [-2.8, 9.8, -2.0], [1.5, 1.7, 2.6], [2.0, 0.3, 0.3], [1.4, -1.6, -0.7], [-1.8, 0.0, -0.3], [-0.2, 0.0, -0.4], [0.9, 0.2, 0.6], [-0.1, 0.3, -0.3], [1.5, 1.4, -0.1], [-1.8, 2.2, -1.2], [-271.9, 126.2, -304.5], [13.1, -9.1, 21.4], [-0.2, 0.1, -0.4]]}